# Calculated effects of one substituent (isolated molecules, 298.15 K, ±0.4 to 0.9 kcal/mol)

## Addition of bromine to the C=C bond with BrBr

substituent	molecule	product	reaction enthalpy (kcal/mol)
4-chlorophenyl	Nc1ccc(C2C=C2c2ccc(Cl)cc2)cc1	Nc1ccc(C2C(Br)C2(Br)c2ccc(Cl)cc2)cc1	-42.5
mercapto	Nc1ccc(C2C=C2S)cc1	Nc1ccc(C2C(Br)C2(S)Br)cc1	-42.1
trimethylsilyl	C[Si](C)(C)C1=CC1c1ccc(N)cc1	C[Si](C)(C)C1(Br)C(Br)C1c1ccc(N)cc1	-43.5
methoxy	COC1=CC1c1ccc(N)cc1	COC1(Br)C(Br)C1c1ccc(N)cc1	-47.2
H	Nc1ccc(C2C=C2)cc1	Nc1ccc(C2C(Br)C2Br)cc1	-50.4
carbamoyl	NC(=O)C1=CC1c1ccc(N)cc1	NC(=O)C1(Br)C(Br)C1c1ccc(N)cc1	-46.7

## Bond dissociation enthalpy

substituent	molecule	product	bond dissociation enthalpy (kcal/mol)
chloro	NCNC(=O)C(N)Cl	NC[N]C(=O)C(N)Cl + [H]	108.5
hydroxymethyl	NCNC(=O)C(N)CO	NC[N]C(=O)C(N)CO + [H]	110.6
cyclopropyl	NCNC(=O)C(N)C1CC1	NC[N]C(=O)C(N)C1CC1 + [H]	111.9
dimethylamino	CN(C)C(N)C(=O)NCN	CN(C)C(N)C(=O)[N]CN + [H]	112.8
vinyl	C=CC(N)C(=O)NCN	C=CC(N)C(=O)[N]CN + [H]	110.9
mercapto	NCNC(=O)C(N)S	NC[N]C(=O)C(N)S + [H]	110.5
phenyl	NCNC(=O)C(N)c1ccccc1	NC[N]C(=O)C(N)c1ccccc1 + [H]	109.8
acetamido	CC(=O)NC(N)C(=O)NCN	CC(=O)NC(N)C(=O)[N]CN + [H]	112.6
methyl	CC(N)C(=O)NCN	CC(N)C(=O)[N]CN + [H]	109.8
ethyl	CCC(N)C(=O)NCN	CCC(N)C(=O)[N]CN + [H]	109.5
benzyl	NCNC(=O)C(N)Cc1ccccc1	NC[N]C(=O)C(N)Cc1ccccc1 + [H]	110.8
methoxycarbonyl	COC(=O)C(N)C(=O)NCN	COC(=O)C(N)C(=O)[N]CN + [H]	111.7
methylsulfonyl	CS(=O)(=O)C(N)C(=O)NCN	CS(=O)(=O)C(N)C(=O)[N]CN + [H]	111.2
trifluoromethyl	NCNC(=O)C(N)C(F)(F)F	NC[N]C(=O)C(N)C(F)(F)F + [H]	109.9
ethynyl	C#CC(N)C(=O)NCN	C#CC(N)C(=O)[N]CN + [H]	109.1
methylthio	CSC(N)C(=O)NCN	CSC(N)C(=O)[N]CN + [H]	108.6
acetoxy	CC(=O)OC(N)C(=O)NCN	CC(=O)OC(N)C(=O)[N]CN + [H]	111.8
tert-butyl	CC(C)(C)C(N)C(=O)NCN	CC(C)(C)C(N)C(=O)[N]CN + [H]	111.5
isopropyl	CC(C)C(N)C(=O)NCN	CC(C)C(N)C(=O)[N]CN + [H]	111.3
nitro	NCNC(=O)C(N)[N+](=O)[O-]	NC[N]C(=O)C(N)[N+](=O)[O-] + [H]	109.7

substituent	molecule	product	bond dissociation enthalpy (kcal/mol)
acetoxy	CCCOC(C)=O	[CH2]CCOC(C)=O + [H]	101.8
formyl	CCCC=O	[CH2]CCC=O + [H]	101.5
propargyl	C#CCCCC	C#CCCC[CH2] + [H]	101.4
hydroxy	1-propanol (CCCO)	[CH2]CCO + [H]	101.5
isopropenyl	C=C(C)CCC	[CH2]CCC(=C)C + [H]	101.2
amino	CCCN	[CH2]CCN + [H]	101.4
dihydroxyboryl	CCCB(O)O	[CH2]CCB(O)O + [H]	100.1
chloro	CCCCl	[CH2]CCCl + [H]	101.9
carboxymethyl	CCCCC(=O)O	[CH2]CCCC(=O)O + [H]	101.4
trifluoromethyl	CCCC(F)(F)F	[CH2]CCC(F)(F)F + [H]	101.8
4-methylphenyl	CCCc1ccc(C)cc1	[CH2]CCc1ccc(C)cc1 + [H]	101.5
bromo	CCCBr	[CH2]CCBr + [H]	101.8
methoxy	CCCOC	[CH2]CCOC + [H]	101.6
4-(trifluoromethyl)phenyl	CCCc1ccc(C(F)(F)F)cc1	[CH2]CCc1ccc(C(F)(F)F)cc1 + [H]	101.6
4-methoxyphenyl	CCCc1ccc(OC)cc1	[CH2]CCc1ccc(OC)cc1 + [H]	101.5
methoxymethyl	CCCCOC	[CH2]CCCOC + [H]	101.3
difluoromethyl	CCCC(F)F	[CH2]CCC(F)F + [H]	101.5
4-cyanophenyl	CCCc1ccc(C#N)cc1	[CH2]CCc1ccc(C#N)cc1 + [H]	101.6
allyl	C=CCCCC	[CH2]CCCC=C + [H]	101.4
acetamido	CCCNC(C)=O	[CH2]CCNC(C)=O + [H]	101.4